Calculated geometry and vibrations (gas phase, Å, at the energy minimum)

C[Si](C)(C)c1cccnc1CCl, C9H14ClNSi

Frequencies (harmonic, cm-1): 48, 74, 80, 115, 144, 167, 171, 189, 193, 218, 223, 257, 266, 308, 350, 423, 457, 508, 602, 632, 679, 684, 699, 704, 724, 768, 775, 810, 812, 861, 865, 869, 877, 930, 973, 1004, 1067, 1105, 1147, 1178, 1220, 1263, 1287, 1288, 1295, 1302, 1319, 1445, 1458, 1461, 1465, 1470, 1474, 1479, 1481, 1494, 1602, 1616, 3027, 3028, 3029, 3103, 3107, 3109, 3115, 3118, 3126, 3130, 3174, 3180, 3187, 3207
Zero-point energy: 550.3 kJ/mol
Entropy at 298.15 K (vibrations below 60 cm^-1 counted as 60): 493.2 J/(mol K)
Rotational constants (GHz): 0.801, 0.683, 0.439

26
C9H14ClNSi
C -0.63 -2.28 0.88
Si 0.17 -1.15 -0.37
C 1.94 -1.68 -0.62
C -0.70 -1.29 -2.02
C 0.21 0.61 0.32
C 1.30 0.95 1.13
C 1.40 2.20 1.71
C 0.39 3.12 1.46
N -0.67 2.85 0.69
C -0.75 1.63 0.14
C -1.98 1.45 -0.70
Cl -3.16 0.36 0.09
H -1.68 -2.02 1.03
H -0.59 -3.32 0.54
H -0.12 -2.21 1.84
H 1.96 -2.66 -1.11
H 2.49 -0.98 -1.26
H 2.49 -1.77 0.32
H -0.50 -2.29 -2.42
H -0.32 -0.57 -2.75
H -1.78 -1.18 -1.94
H 2.08 0.22 1.31
H 2.24 2.46 2.34
H 0.42 4.11 1.89
H -1.76 1.01 -1.67
H -2.47 2.41 -0.82

COC(=O)/C(=C\[C@@H]1CO1)C1CC1, C9H12O3

Frequencies (harmonic, cm-1): 34, 56, 65, 103, 138, 147, 164, 172, 235, 287, 337, 358, 413, 466, 499, 544, 647, 777, 811, 821, 840, 847, 865, 903, 916, 945, 975, 1033, 1053, 1065, 1084, 1096, 1134, 1152, 1168, 1170, 1186, 1200, 1203, 1220, 1233, 1266, 1276, 1334, 1421, 1426, 1473, 1479, 1496, 1508, 1516, 1526, 1703, 1767, 3066, 3108, 3145, 3148, 3154, 3165, 3174, 3181, 3202, 3217, 3234, 3247
Zero-point energy: 517.9 kJ/mol
Entropy at 298.15 K (vibrations below 60 cm^-1 counted as 60): 464.7 J/(mol K)
Rotational constants (GHz): 1.124, 0.686, 0.460

24
C9H12O3
C 0.62 2.92 1.94
O 0.88 1.89 0.98
C -0.17 1.10 0.72
O -1.24 1.24 1.27
C 0.17 0.06 -0.29
C -0.80 -0.54 -0.99
C -2.26 -0.31 -0.93
C -3.17 -1.46 -0.99
O -2.95 -0.66 -2.14
C 1.61 -0.27 -0.46
C 2.27 -1.22 0.50
C 2.05 -1.61 -0.94
H -0.18 3.56 1.60
H 0.35 2.48 2.90
H 1.55 3.48 2.02
H -0.51 -1.28 -1.73
H -2.61 0.59 -0.45
H -2.75 -2.46 -1.04
H -4.15 -1.37 -0.54
H 2.22 0.57 -0.76
H 3.27 -1.00 0.83
H 1.63 -1.69 1.23
H 1.29 -2.36 -1.14
H 2.91 -1.65 -1.59